Heats of reaction (calculated, isolated molecules, 298.15 K, from a machine-learned potential, ±2 kJ/mol)

reaction: type, reaction enthalpy (kJ/mol), ΔG (kJ/mol)
- C=CCCOC(C)=N + ClCl ⇌ C=CCC(Cl)OC(C)=N + Cl: chlorination of a saturated carbon, -128.4, -124.2
- C=CCCOC(C)=N + O ⇌ CC(=N)OCCC(C)O: addition of water to the C=C bond, -57.8, -8.2
- C=CCCOC(C)=N + C=CC=C ⇌ CC(=N)OCCC1CC=CCC1: Diels-Alder reaction with 1,3-butadiene, -166.6, -102.7
- C=CCCOC(C)=N + BrBr ⇌ CC(=N)OCCC(Br)CBr: addition of bromine to the C=C bond, -122.9, -74.1
- C=CCCOC(C)=N + ClCl ⇌ C=CC(Cl)COC(C)=N + Cl: chlorination of a saturated carbon, -124.3, -120.3
- C=CCCOC(C)=N + Br ⇌ CC(=N)OCCCCBr: addition of hydrogen bromide to the C=C bond, -73.4, -27.3
- C=CCCOC(C)=N + [H][H] ⇌ C=CCCOC(C)N: hydrogenation of the C=N bond, -51.3, -15.3
- C=CCCOC(C)=N + C ⇌ C=CC + CCOC(C)=N: exchange of groups with methane, 8.1, 0.2
- C=CCOC(=N)CBr + C=CC=C ⇌ N=C(CBr)OCC1CC=CCC1: Diels-Alder reaction with 1,3-butadiene, -172.0, -109.2
- C=CCOC(=N)CBr + N ⇌ C=CCOC(=N)CN + Br: exchange of bromine for amino, 10.1, 13.1
- C=CCOC(=N)CBr + Cl ⇌ CC(Cl)COC(=N)CBr: addition of hydrogen chloride to the C=C bond, -76.5, -29.6
- C=CCOC(=N)CBr + O ⇌ N=C(CBr)OCCCO: addition of water to the C=C bond, -42.9, 7.4
- C=CCOC(=N)CBr + C ⇌ C=C + CCOC(=N)CBr: exchange of groups with methane, 13.9, 10.5
- C=CCOC(=N)CBr + [H][H] ⇌ CCCOC(=N)CBr: hydrogenation of the C=C bond, -132.7, -96.2
- C=CCOC(=N)CBr + Cl ⇌ C=CCOC(=N)CCl + Br: exchange of bromine for chlorine, 7.9, 7.7
- C=CCOC(=N)CBr + C ⇌ C=CCOC(C)=N + CBr: exchange of groups with methane, 5.4, -0.5